Enthalpies of homolysis of CP(C)c1nccnn1 (calculated, gas phase, 298.15 K, from a machine-learned potential, ±2 kJ/mol)

| bond | radicals formed | enthalpy of homolysis (kJ/mol) |
| --- | --- | --- |
| C-P | methyl radical, [CH3] + C[P]c1nccnn1 | 303.6 |
| C-P | C[P]C + [c]1nccnn1 | 351.7 |
| C-H | [CH2]P(C)c1nccnn1 + hydrogen atom, [H] | 409.7 |
| C-H | CP(C)c1n[c]cnn1 + hydrogen atom, [H] | 437.2 |
| C-H | CP(C)c1nc[c]nn1 + hydrogen atom, [H] | 454.9 |